# Conformers, computed (isolated molecules, atoms numbered as in the SMILES, hydrogens last, ±0.004 eV)

## O=C(c1ccccc1)N1CC[C@@H](C(F)F)[C@@H](CCO)[C@H]1NO

conformer	shape	ΔE (eV)
1	O1-C2-C3-C4 124°; O1-C2-N9-C10 171°; C11-C12-C13-F14 55°; C12-C16-C17-C18 -117°; C16-C17-C18-O19 58°; hydrogen bond N21-H···O1 2.29 Å	0.000
2	O1-C2-C3-C4 47°; O1-C2-N9-C10 -154°; C11-C12-C13-F14 -58°; C12-C16-C17-C18 -167°; C16-C17-C18-O19 55°	0.017
3	O1-C2-C3-C4 116°; O1-C2-N9-C10 -7°; C11-C12-C13-F14 175°; C12-C16-C17-C18 -169°; C16-C17-C18-O19 45°	0.031
4	O1-C2-C3-C4 40°; O1-C2-N9-C10 7°; C11-C12-C13-F14 175°; C12-C16-C17-C18 -158°; C16-C17-C18-O19 -89°	0.055
5	O1-C2-C3-C4 -129°; O1-C2-N9-C10 -155°; C11-C12-C13-F14 -58°; C12-C16-C17-C18 -164°; C16-C17-C18-O19 175°	0.072

## O=C(c1ccccc1)N1CC[C@@H](C(F)F)[C@H](CCO)[C@@H]1NO

conformer	shape	ΔE (eV)
1	O1-C2-C3-C4 -132°; O1-C2-N9-C10 1°; C11-C12-C13-F14 -51°; C12-C16-C17-C18 -53°; C16-C17-C18-O19 -87°; hydrogen bond N21-H···O19 1.92 Å	0.000
2	O1-C2-C3-C4 126°; O1-C2-N9-C10 173°; C11-C12-C13-F14 -64°; C12-C16-C17-C18 174°; C16-C17-C18-O19 -59°; hydrogen bond N21-H···O1 2.14 Å	0.061
3	O1-C2-C3-C4 38°; O1-C2-N9-C10 -150°; C11-C12-C13-F14 68°; C12-C16-C17-C18 132°; C16-C17-C18-O19 65°; hydrogen bond N21-H···O1 2.04 Å; hydrogen bond O22-H···O19 2.00 Å	0.072
4	O1-C2-C3-C4 60°; O1-C2-N9-C10 175°; C11-C12-C13-F14 77°; C12-C16-C17-C18 177°; C16-C17-C18-O19 -171°	0.081
5	O1-C2-C3-C4 -123°; O1-C2-N9-C10 1°; C11-C12-C13-F14 -54°; C12-C16-C17-C18 177°; C16-C17-C18-O19 -171°	0.099